## Heats of reaction, computed (gas phase, 298.15 K, ±0.019 to 0.04 eV)

| reaction | type | ΔH (eV) | ΔG (eV) |
| --- | --- | --- | --- |
| CC(=O)NCN(C)C + O=C=O = CN(C)CNC(=O)CC(=O)O | reverse of the loss of carbon dioxide | 0.298 | 0.822 |
| CN(C)C(Cl)NC(=O)CC(=O)O + Cl = CN(C)CNC(=O)CC(=O)O + ClCl | reverse of the chlorination of a saturated carbon | 1.432 | 1.437 |
| CN(CCl)CNC(=O)CC(=O)O + Cl = CN(C)CNC(=O)CC(=O)O + ClCl | reverse of the chlorination of a saturated carbon | 1.514 | 1.490 |
| CCC(=O)NCN(C)C + O=CO = CN(C)CNC(=O)CC(=O)O + C | reverse of the exchange of groups with methane | -0.421 | -0.295 |
| CC(CN)C(Cl)Br + Cl = CC(CN)CBr + ClCl | reverse of the chlorination of a saturated carbon | 1.176 | 1.151 |
| C=C(C)CN + Br = CC(CN)CBr | reverse of the loss of hydrogen bromide | -0.688 | -0.218 |
| CCCBr + CCN = CC(CN)CBr + C | reverse of the exchange of groups with methane | -0.221 | -0.118 |
| CC(CN)CN + Br = CC(CN)CBr + N | reverse of the exchange of bromine for amino | -0.284 | -0.312 |
| C#C + CC1CN(N(C)C)CCO1 = C#CC1CN(N(C)C)CCO1 + C | reverse of the exchange of groups with methane | -0.077 | -0.079 |
| C=CC1CN(N(C)C)CCO1 = C#CC1CN(N(C)C)CCO1 + [H][H] | reverse of the hydrogenation of the C#C bond to C=C | 1.897 | 1.509 |
| C#CC1(Cl)CN(N(C)C)CCO1 + Cl = C#CC1CN(N(C)C)CCO1 + ClCl | reverse of the chlorination of a saturated carbon | 1.321 | 1.292 |
| C#CC1CN(N(C)C)C(Cl)CO1 + Cl = C#CC1CN(N(C)C)CCO1 + ClCl | reverse of the chlorination of a saturated carbon | 1.490 | 1.465 |
| Nc1cc([N+](=O)[O-])cnc1S + O = Nc1cccnc1S + O[N+](=O)[O-] | reverse of the nitration of the aromatic ring with nitric acid | 1.264 | 1.207 |
| Nc1c(Cl)ccnc1S + Cl = Nc1cccnc1S + ClCl | reverse of the chlorination of the aromatic ring | 1.312 | 1.285 |
| Nc1ccc([N+](=O)[O-])nc1S + O = Nc1cccnc1S + O[N+](=O)[O-] | reverse of the nitration of the aromatic ring with nitric acid | 1.296 | 1.239 |
| Nc1cc(Cl)cnc1S + Cl = Nc1cccnc1S + ClCl | reverse of the chlorination of the aromatic ring | 1.232 | 1.214 |
| COC(=O)c1cc(C=NO)ccn1 + O = COC(=O)c1cc(C=O)ccn1 + NO | reverse of the oxime formation | 0.614 | 0.555 |
| COC(=O)c1cc(C=O)cc(Cl)n1 + Cl = COC(=O)c1cc(C=O)ccn1 + ClCl | reverse of the chlorination of the aromatic ring | 1.283 | 1.263 |
| CN=Cc1ccnc(C(=O)OC)c1 + O = COC(=O)c1cc(C=O)ccn1 + CN | reverse of the imine formation with methylamine | 0.304 | 0.247 |
| COC(=O)c1cc(C(O)OC)ccn1 = COC(=O)c1cc(C=O)ccn1 + CO | reverse of the addition of methanol to the carbonyl group | 0.444 | -0.113 |
| NC(=O)c1cccc(F)c1 = N#Cc1cccc(F)c1 + O | reverse of the addition of water to the C≡N bond | 0.789 | 0.297 |
| N#Cc1cc(F)ccc1Cl + Cl = N#Cc1cccc(F)c1 + ClCl | reverse of the chlorination of the aromatic ring | 1.142 | 1.121 |
| N#Cc1ccc(Cl)c(F)c1 + Cl = N#Cc1cccc(F)c1 + ClCl | reverse of the chlorination of the aromatic ring | 1.126 | 1.106 |
| N#Cc1cc(F)ccc1[N+](=O)[O-] + O = N#Cc1cccc(F)c1 + O[N+](=O)[O-] | reverse of the nitration of the aromatic ring with nitric acid | 0.985 | 0.922 |
| C=C + CC(CF)OC(=O)Cc1ccccc1 = C=CC(CF)OC(=O)Cc1ccccc1 + C | reverse of the exchange of groups with methane | -0.175 | -0.125 |
| C=CC(Cl)(CF)OC(=O)Cc1ccccc1 + Cl = C=CC(CF)OC(=O)Cc1ccccc1 + ClCl | reverse of the chlorination of a saturated carbon | 1.076 | 1.048 |
| C=CC(CF)OC(=O)C(Cl)c1ccccc1 + Cl = C=CC(CF)OC(=O)Cc1ccccc1 + ClCl | reverse of the chlorination of a saturated carbon | 1.092 | 1.060 |
| O=C(Cc1ccccc1)OC(CF)CCCl = C=CC(CF)OC(=O)Cc1ccccc1 + Cl | reverse of the addition of hydrogen chloride to the C=C bond | 0.740 | 0.260 |
| CCC=CC(C)C = CCC=CC1CC1 + [H][H] | reverse of the opening of the three-membered ring with hydrogen | 1.638 | 1.296 |
| CCCC(Br)C1CC1 = CCC=CC1CC1 + Br | reverse of the addition of hydrogen bromide to the C=C bond | 0.801 | 0.329 |
| ClCCC=CC1CC1 + Cl = CCC=CC1CC1 + ClCl | reverse of the chlorination of a saturated carbon | 1.221 | 1.200 |
| CCC1CC=CCC1C1CC1 = CCC=CC1CC1 + C=CC=C | reverse of the Diels-Alder reaction with 1,3-butadiene | 1.684 | 1.017 |
| COCC(N)CC(N)=O = COCC(N)CC#N + O | reverse of the addition of water to the C≡N bond | 0.808 | 0.291 |
| N#CCC(N)COCCl + Cl = COCC(N)CC#N + ClCl | reverse of the chlorination of a saturated carbon | 1.385 | 1.349 |
| COC(Cl)C(N)CC#N + Cl = COCC(N)CC#N + ClCl | reverse of the chlorination of a saturated carbon | 1.496 | 1.458 |
| CC(N)CC#N + COC = COCC(N)CC#N + C | reverse of the exchange of groups with methane | -0.251 | -0.185 |
| O=C(NCF)OCc1ccccc1Cl + Cl = O=C(NCF)OCc1ccccc1 + ClCl | reverse of the chlorination of the aromatic ring | 1.279 | 1.244 |
| O=C(NCF)OC(Cl)c1ccccc1 + Cl = O=C(NCF)OCc1ccccc1 + ClCl | reverse of the chlorination of a saturated carbon | 1.208 | 1.185 |
| O=C(NCF)OCc1ccc([N+](=O)[O-])cc1 + O = O=C(NCF)OCc1ccccc1 + O[N+](=O)[O-] | reverse of the nitration of the aromatic ring with nitric acid | 1.313 | 1.246 |
| O=C(NC(F)Cl)OCc1ccccc1 + Cl = O=C(NCF)OCc1ccccc1 + ClCl | reverse of the chlorination of a saturated carbon | 1.248 | 1.221 |
| NCCO + NCNC(=O)O = NCCOC(=O)NCN + O | reverse of the hydrolysis of the C(=O)-O bond | -0.080 | -0.036 |
| NCNC(=O)OCC(N)Cl + Cl = NCCOC(=O)NCN + ClCl | reverse of the chlorination of a saturated carbon | 1.490 | 1.443 |
| CCN + COC(=O)NCN = NCCOC(=O)NCN + C | reverse of the exchange of groups with methane | -0.241 | -0.143 |
| NCCOC(=O)NC(N)Cl + Cl = NCCOC(=O)NCN + ClCl | reverse of the chlorination of a saturated carbon | 1.355 | 1.329 |
| O=C(NC(Cl)C(F)(F)F)OCF + Cl = O=C(NCC(F)(F)F)OCF + ClCl | reverse of the chlorination of a saturated carbon | 1.104 | 1.066 |
| NCC(F)(F)F + O=C(O)OCF = O=C(NCC(F)(F)F)OCF + O | reverse of the hydrolysis of the C(=O)-N bond | -0.288 | -0.237 |
| O=C(O)NCC(F)(F)F + OCF = O=C(NCC(F)(F)F)OCF + O | reverse of the hydrolysis of the C(=O)-O bond | 0.001 | 0.062 |
| O=C(NCC(F)(F)F)OC(F)Cl + Cl = O=C(NCC(F)(F)F)OCF + ClCl | reverse of the chlorination of a saturated carbon | 1.226 | 1.192 |